Computed effects of one substituent (isolated molecules, 298.15 K, ±1.9 kJ/mol):

Bond dissociation enthalpy:

| substituent | molecule | product | bond dissociation enthalpy (kJ/mol) |
| --- | --- | --- | --- |
| dimethylamino | CN(C)c1ccc2ccc(CN)cc2n1 | CN(C)c1ccc2c[c]c(CN)cc2n1 + [H] | 472 |
| acetoxy | CC(=O)Oc1ccc2ccc(CN)cc2n1 | CC(=O)Oc1ccc2c[c]c(CN)cc2n1 + [H] | 473 |
| hydroxy | NCc1ccc2ccc(O)nc2c1 | NCc1[c]cc2ccc(O)nc2c1 + [H] | 473 |
| mercapto | NCc1ccc2ccc(S)nc2c1 | NCc1[c]cc2ccc(S)nc2c1 + [H] | 473 |
| nitro | NCc1ccc2ccc([N+](=O)[O-])nc2c1 | NCc1[c]cc2ccc([N+](=O)[O-])nc2c1 + [H] | 475 |

| substituent | molecule | product | bond dissociation enthalpy (kJ/mol) |
| --- | --- | --- | --- |
| 4-chlorophenyl | Clc1ccc(-c2cnc[nH]2)cc1 | Clc1ccc(C2=CN=C[N]2)cc1 + [H] | 374 |
| propargyl | C#CCc1cnc[nH]1 | C#CCC1=CN=C[N]1 + [H] | 392 |
| ethynyl | C#Cc1cnc[nH]1 | C#CC1=CN=C[N]1 + [H] | 395 |
| formyl | O=Cc1cnc[nH]1 | O=CC1=CN=C[N]1 + [H] | 420 |
| nitro | O=[N+]([O-])c1cnc[nH]1 | O=[N+]([O-])C1=CN=C[N]1 + [H] | 422 |

Proton affinity:

| substituent | molecule | product | proton affinity (kJ/mol) |
| --- | --- | --- | --- |
| fluoro | CCOCF | CC[OH+]CF | 766 |
| trifluoromethyl | CCOCC(F)(F)F | CC[OH+]CC(F)(F)F | 766 |
| mercapto | CCOCS | CC[OH+]CS | 799 |
| tert-butyl | CCOCC(C)(C)C | CC[OH+]CC(C)(C)C | 837 |
| methoxycarbonyl | CCOCC(=O)OC | CC[OH+]CC(=O)OC | 842 |